Computed proton affinities (gas phase, 298.15 K, from a machine-learned potential, ±0.02 eV)

COC(C)O

ion formed,atom,proton affinity (eV)
C[OH+]C(C)O,O,8.378

NCc1ccc(N)o1

ion formed,atom,proton affinity (eV)
Nc1ccc(C[NH3+])o1,N,9.653
NCc1ccc([NH3+])o1,N,8.919

Cc1nc(N)co1

ion formed,atom,proton affinity (eV)
Cc1[nH+]c(N)co1,N,9.471
Cc1nc([NH3+])co1,N,8.966

COCC(C)C(C)(C)C

ion formed,atom,proton affinity (eV)
C[OH+]CC(C)C(C)(C)C,O,8.652

CN(C)c1ccnnn1

ion formed,atom,proton affinity (eV)
CN(C)c1cc[nH+]nn1,N,9.928
CN(C)c1ccn[nH+]n1,N,9.793
CN(C)c1ccnn[nH+]1,N,9.639
C[NH+](C)c1ccnnn1,N,8.889

c1ncc2c(n1)CCO2

ion formed,atom,proton affinity (eV)
c1nc2c(c[nH+]1)OCC2,N,9.501
c1ncc2c([nH+]1)CCO2,N,9.343
c1ncc2c(n1)CC[OH+]2,O,7.643

OCCN1CCCO1

ion formed,atom,proton affinity (eV)
OCC[NH+]1CCCO1,N,9.822
OCCN1CCC[OH+]1,O,9.039